## Bonds broken and formed (computed, isolated molecules, 298.15 K, bond dissociation enthalpies in kJ/mol, ±3 kJ/mol)

OCC1CCCC(Cc2ccccc2)O1 + OO (hydrogen peroxide) -> OCC1CCCC(CO)O1 + Oc1ccccc1 (phenol)
Broken: C-C in OCC1CCCC(Cc2ccccc2)O1 438, O-O in OO (hydrogen peroxide) 210
Formed: C-O in OCC1CCCC(CO)O1 401, C-O in Oc1ccccc1 (phenol) 466
ΔH = 648 - 867 = -219 kJ/mol